Bonds broken and formed (computed, gas phase, 298.15 K, bond dissociation enthalpies in kJ/mol, machine-learned potential, ±2 kJ/mol)

CCCNC(=O)CCO + Br (hydrogen bromide) → O=C(CCO)NCCCBr + [H][H] (hydrogen): ΔH 54.8 kJ/mol
  broken: C-H in CCCNC(=O)CCO 424.8, Br-H in Br (hydrogen bromide) 364.7
  formed: C-Br in O=C(CCO)NCCCBr 299.3, H-H in [H][H] (hydrogen) 435.4

C=CS(=O)(=O)CCC(=O)OC + C (methane) → COC(C)=O (methyl acetate) + C=CS(=O)(=O)CC: ΔH 8.2 kJ/mol
  broken: C-C in C=CS(=O)(=O)CCC(=O)OC 390.0, C-H in C (methane) 438.0
  formed: C-C in COC(C)=O (methyl acetate) 395.3, C-H in C=CS(=O)(=O)CC 424.5